Computed conformers of CC(C)[C@H]1CCC[C@H](Cc2ccccc2)O1 (gas phase, atoms numbered as in the SMILES, hydrogens last, from a machine-learned potential, ±0.4 kJ/mol)

conformer	shape	energy above the lowest (kJ/mol)
1	C1-C2-C4-C5 65°; C7-C8-C9-C10 174°; C8-C9-C10-C11 -87°; C2 on C4 axial; C9 on C8 equatorial	0.0
2	C1-C2-C4-C5 66°; C7-C8-C9-C10 64°; C8-C9-C10-C11 75°; C2 on C4 axial; C9 on C8 equatorial	2.6
3	C1-C2-C4-C5 -180°; C7-C8-C9-C10 67°; C8-C9-C10-C11 -105°; C2 on C4 equatorial; C9 on C8 axial	3.0
4	C1-C2-C4-C5 63°; C7-C8-C9-C10 -54°; C8-C9-C10-C11 -73°; C2 on C4 axial; C9 on C8 equatorial	4.9
5	C1-C2-C4-C5 66°; C7-C8-C9-C10 68°; C8-C9-C10-C11 -103°; C2 on C4 equatorial; C9 on C8 axial	5.1